**Geometry of CO/N=C(\C(C)C)[C@@]12CCSCC[C@@H]1COCN2, C13H24N2O2S (calculated, gas phase, Å, at the energy minimum)**

42
CO/N=C(\C(C)C)[C@@]12CCSCC[C@@H]1COCN2 C13H24N2O2S
H 1.603 1.997 0.871
C -0.224 -1.435 1.807
H 0.023 3.197 1.553
H -0.784 3.258 -1.903
N -0.924 1.360 1.370
C -0.393 -0.771 0.455
H -1.693 3.165 2.011
H 0.629 -3.311 1.124
H -2.321 -1.250 2.353
O -1.354 3.294 0.032
C -0.414 1.316 -1.043
H 3.342 0.097 0.382
C 0.883 -2.491 1.790
C -1.536 -2.006 2.350
H 1.022 -2.889 2.795
H -1.384 -2.330 3.379
O -1.099 -2.689 -0.455
H 0.553 3.242 -0.743
C -0.962 2.797 1.297
H 1.466 2.691 -2.716
H -1.876 -2.854 1.764
H -0.858 -3.038 -2.483
C 0.396 0.862 -2.270
H -0.262 0.982 -3.136
H -1.782 -4.234 -1.538
H -2.520 -2.668 -1.962
C 1.668 1.626 -2.614
C -0.065 0.719 0.343
H 2.095 -0.592 -0.632
H 0.070 -0.641 2.491
N -0.817 -1.329 -0.615
H -1.872 1.021 1.241
H 1.833 -2.065 1.464
H -1.444 1.001 -1.227
C 1.398 0.933 0.765
H 1.518 0.499 1.758
H 2.029 1.271 -3.578
H 0.603 -0.203 -2.208
S 3.058 1.465 -1.446
C 2.438 0.338 -0.179
C -1.594 -3.175 -1.692
C -0.446 2.841 -0.955

Rotational constants (GHz): 0.484, 0.308, 0.268